Geometry, computed (gas phase, Å, at the energy minimum):

34
C12H15BrClN3OS
C -1.272 -0.061 -4.017
C -0.590 0.967 0.569
N -0.052 -1.300 2.766
H 0.652 0.942 -3.735
C 0.193 -0.022 -3.504
H -1.960 -0.361 -0.128
C -2.170 0.159 -2.775
H 0.523 -0.865 0.592
H 2.396 0.779 3.210
C 0.059 -0.164 -1.994
H 2.101 -0.300 -1.252
H -1.440 0.711 -4.766
C 0.901 -0.583 3.319
Cl 2.255 0.025 5.663
H 0.816 -0.793 -3.954
N 1.692 0.323 2.648
C 1.758 0.708 1.306
Br 0.032 -2.339 6.927
C 0.202 -1.723 5.188
S -0.770 -2.263 3.898
H -2.608 -0.786 -2.445
H -0.935 0.839 1.593
N -1.665 0.587 -0.338
H -1.494 -1.015 -4.491
C 0.726 0.179 0.350
H -2.988 0.854 -2.954
H 1.453 1.330 -1.323
H -0.380 2.029 0.413
O 2.622 1.499 0.993
H -0.179 -1.211 -1.759
C -1.201 0.650 -1.712
C 1.086 -0.792 4.725
C 1.196 0.292 -1.101
H -0.958 1.703 -1.912

Structure: O=C(Nc1nsc(Br)c1Cl)[C@H]1CN[C@@H]2CCC[C@H]2C1

34
C12H15BrClN3OS
C -1.878 0.847 0.885
N 1.835 -1.430 1.095
H -2.082 0.952 -3.657
S 2.976 -2.587 0.813
C 0.206 0.895 2.248
H 1.381 0.743 -0.238
C 3.392 -1.092 2.784
C -0.194 -0.686 -2.031
C 0.345 1.084 -0.220
C 3.962 -2.146 2.130
C -1.468 -0.980 -2.857
Br 5.549 -3.002 2.556
H -3.423 0.442 -0.382
H 0.086 1.431 -2.311
C -0.334 0.769 -1.549
C -2.305 0.311 -2.803
H -3.379 0.120 -2.806
C -1.845 1.008 -1.530
H -1.236 -1.258 -3.884
C -0.412 0.446 0.955
H 1.775 0.748 3.495
H 0.354 2.167 -0.066
H -2.072 2.085 -1.532
N -2.417 0.335 -0.369
H 0.717 -0.812 -2.614
H -2.021 -1.804 -2.412
H -2.430 0.409 1.715
O -0.268 1.758 2.956
H -0.126 -1.362 -1.180
H -1.960 1.939 0.972
H -0.338 -0.637 0.878
Cl 4.025 -0.314 4.165
C 2.164 -0.715 2.147
N 1.421 0.332 2.645

Structure: O=C(Nc1nsc(Br)c1Cl)[C@H]1CN[C@@H]2CCC[C@@H]2C1